Reaction enthalpies from bond strengths (calculated, isolated molecules, 298.15 K, bond dissociation enthalpies in kJ/mol, ±1.9 kJ/mol)

COC(CO)CCCN + hydrogen peroxide, OO → NCCCO + COC(O)CO; broken C-C in COC(CO)CCCN 361, O-O in hydrogen peroxide, OO 210; formed C-O in NCCCO 406, C-O in COC(O)CO 422; ΔH 571 - 828 = -257 kJ/mol

SCCC(Br)CBr + methane, C → bromomethane, CBr + CC(Br)CCS; broken Br-C in SCCC(Br)CBr 287, C-H in methane, C 438; formed Br-C in bromomethane, CBr 294, C-H in CC(Br)CCS 418; ΔH 725 - 712 = 13 kJ/mol

C=C(C)C(C)CN + hydrogen, [H][H] → methane, C + C=C(C)CCN; broken C-C in C=C(C)C(C)CN 322, H-H in hydrogen, [H][H] 435; formed C-H in methane, C 438, C-H in C=C(C)CCN 368; ΔH 757 - 806 = -49 kJ/mol